# Computed geometry (gas phase, Å, at the energy minimum)

19
C6H11NO
H -2.2478 0.7936 -1.4351
C 1.9830 0.2860 0.1707
H 1.5014 0.1436 2.8338
N 0.7354 0.3807 0.9007
C -1.6165 0.0447 -1.8872
H -1.5561 -2.1655 -2.0203
C -0.5175 -0.4999 -0.9993
C 0.8266 0.8014 2.2836
H 1.8576 0.5830 -0.8662
C -0.4806 0.0429 0.3898
C -1.7211 -1.3389 -1.3472
H 2.4115 -0.7183 0.2065
H 0.4090 -0.7667 -1.4788
H -0.1634 0.7569 2.7225
H -1.3836 0.1795 -2.9320
H -2.4214 -1.4982 -0.5430
O -1.5166 0.1804 1.0291
H 2.6944 0.9728 0.6246
H 1.2058 1.8221 2.3480

Structure: CN(C)C(=O)C1CC1

19
C6H11OP
C 1.2206 1.7879 0.4747
H 1.4435 -2.7413 0.8775
H 0.2452 -0.7194 1.7528
H -0.0738 1.8199 -2.1554
C -0.6294 -0.2108 -0.1972
H 1.5309 1.2899 1.3912
C -0.1095 -1.1508 0.8287
H -1.7916 2.0577 -1.8169
H -1.5820 -2.6646 0.2117
O -1.1074 -0.6100 -1.2432
P -0.5951 1.5944 0.2261
H -0.6435 3.3463 -1.4320
H 1.7966 1.3935 -0.3618
H 0.6747 -2.4552 -0.7636
C -0.7625 -2.5136 0.8974
C -0.7850 2.2668 -1.4626
C 0.5965 -2.3879 0.3108
H -0.8649 -2.9523 1.8773
H 1.4370 2.8495 0.5846

Structure: CP(C)C(=O)C1CC1

15
C5H8OS
C -0.0049 -1.1555 0.1840
H -2.4771 3.0221 -0.7895
S -1.8017 0.8096 -0.3661
H 1.1701 -2.8246 -0.6775
H -1.0529 2.9908 0.2811
H 1.9571 -1.1744 -0.8207
C -1.5080 2.5660 -0.6078
H 0.8482 -2.4182 1.7929
C -0.1342 0.2973 -0.0711
H -0.8546 2.7202 -1.4604
C 1.0741 -1.5788 1.1548
C 1.2645 -1.8183 -0.3013
H -0.9197 -1.7286 0.1585
O 0.7989 1.0682 -0.0781
H 1.6402 -0.7759 1.6011

Structure: CSC(=O)C1CC1

23
C7H14OSi
H -1.9076 0.2703 -0.3598
C -1.5355 1.6474 -2.0730
H 2.9569 -1.6169 1.3088
H 3.0694 -0.7761 -0.2433
H -2.6415 2.6606 -0.4427
C -1.6568 2.4369 -0.8218
H -0.8856 3.1666 -0.6263
H 0.4047 -3.2136 0.2115
H 0.1435 -1.5430 2.8506
C -0.1008 -0.6768 2.2336
H -0.9239 -2.2905 -0.4870
H 0.2112 0.2175 2.7738
H -2.4357 1.3180 -2.5679
H -0.6847 1.8560 -2.7042
H -1.1856 -0.6421 2.1252
H 2.9212 0.1500 1.2431
C 2.5967 -0.7599 0.7384
C -1.2028 0.9928 -0.7472
H 0.6247 -2.3790 -1.3266
C 0.1573 -2.3075 -0.3441
Si 0.7476 -0.7904 0.5729
O 1.0904 1.5292 -0.8611
C 0.2369 0.7504 -0.4528

Structure: C[Si](C)(C)C(=O)C1CC1

14
C5H6F2O
C 2.0202 0.6211 0.4623
F 2.1674 1.4848 -0.5724
O 1.0769 -1.5193 0.1263
H -2.4916 0.0450 0.7741
H -0.9255 -1.2629 -1.5583
C -1.3545 -0.4002 -1.0722
C -1.6630 -0.5164 0.3735
C -0.4559 0.2892 -0.0637
H -1.4425 -1.4573 0.8539
H -0.5046 1.3640 0.0121
F 1.7268 1.3559 1.5632
H 2.9510 0.0825 0.6216
C 0.8619 -0.3281 0.1642
H -1.9668 0.2419 -1.6846

Structure: O=C(C(F)F)C1CC1

16
C6H8O2
H 0.4406 1.1072 -2.1080
H 1.3307 -2.1436 1.1863
C -0.6148 0.2971 -0.3463
C 0.8463 -1.1770 1.1344
H -1.3528 -0.5856 -2.2239
C -1.5107 0.2540 -1.5647
C 0.3936 -0.7797 -0.2361
C 1.2143 -0.1372 2.1038
H -1.0354 0.6632 0.5766
H -2.5316 0.5712 -1.4230
C -0.4323 1.2715 -1.4947
O 0.8846 -1.3271 -1.2030
O -0.0079 -0.8513 2.2314
H 1.9646 -0.3652 2.8485
H 1.1105 0.9038 1.8231
H -0.6996 2.2989 -1.3045

Structure: O=C(C1CC1)[C@H]1CO1